Enthalpies of isomers, computed (gas phase, 298.15 K)

C8H12O2 (±0.5 kcal/mol)

{"isomer": "OC[C@@H]1CCC=C1[C@H]1CO1", "enthalpy_above_the_lowest_of_these_kcal_per_mol": 47.3}
{"isomer": "CC[C@@H]1CCC=C1C(=O)O", "enthalpy_above_the_lowest_of_these_kcal_per_mol": 0.0}
{"isomer": "COCC1=C[C@@H](C(C)=O)C1", "enthalpy_above_the_lowest_of_these_kcal_per_mol": 56.1}
{"isomer": "CCC1=C[C@@H](OC(C)=O)C1", "enthalpy_above_the_lowest_of_these_kcal_per_mol": 29.9}
{"isomer": "O=C[C@@H]1CCC=C1CCO", "enthalpy_above_the_lowest_of_these_kcal_per_mol": 25.5}
{"isomer": "OCCC1=C[C@@H]([C@H]2CO2)C1", "enthalpy_above_the_lowest_of_these_kcal_per_mol": 71.0}
{"isomer": "COC1=C[C@@H](CC(C)=O)C1", "enthalpy_above_the_lowest_of_these_kcal_per_mol": 47.6}
{"isomer": "CC(=O)C[C@@H]1CCC=C1O", "enthalpy_above_the_lowest_of_these_kcal_per_mol": 14.0}
{"isomer": "C1=C[C@@H](C2CCC2)OOC1", "enthalpy_above_the_lowest_of_these_kcal_per_mol": 102.1}
{"isomer": "OCC1=CCC[C@@H]1[C@H]1CO1", "enthalpy_above_the_lowest_of_these_kcal_per_mol": 48.2}
{"isomer": "COC(=O)[C@@H]1CCC=C1C", "enthalpy_above_the_lowest_of_these_kcal_per_mol": 10.2}
{"isomer": "CCC1=CCC[C@@H]1C(=O)O", "enthalpy_above_the_lowest_of_these_kcal_per_mol": 0.6}

C8H13NO (±0.5 kcal/mol)

{"isomer": "CC#CCOC(=N)CCC", "enthalpy_above_the_lowest_of_these_kcal_per_mol": 22.8}
{"isomer": "CC#CCC(=N)OCCC", "enthalpy_above_the_lowest_of_these_kcal_per_mol": 19.3}
{"isomer": "C#C[C@@H]1CCC[C@H](CO)N1", "enthalpy_above_the_lowest_of_these_kcal_per_mol": 23.0}
{"isomer": "N#CCCOCC1CCC1", "enthalpy_above_the_lowest_of_these_kcal_per_mol": 13.9}
{"isomer": "C#C[C@@H]1CCC[C@H](OC)N1", "enthalpy_above_the_lowest_of_these_kcal_per_mol": 30.4}
{"isomer": "C=C[C@@H]1CCC[C@H](C=O)N1", "enthalpy_above_the_lowest_of_these_kcal_per_mol": 0.0}

C9H18NPS (±0.2 kcal/mol)

{"isomer": "CP(C)[C@@]12C[C@@H](N)[C@@H]1CCCS2", "enthalpy_above_the_lowest_of_these_kcal_per_mol": 0.0}
{"isomer": "CP(C)[C@@]12C[C@@H](N)[C@H]1CCCS2", "enthalpy_above_the_lowest_of_these_kcal_per_mol": 14.3}
{"isomer": "CP(C)[C@@]12C[C@H](N)[C@@H]1CCCS2", "enthalpy_above_the_lowest_of_these_kcal_per_mol": 3.0}
{"isomer": "CP(C)[C@@]12C[C@H](N)[C@H]1CCCS2", "enthalpy_above_the_lowest_of_these_kcal_per_mol": 10.1}

C11H12OS (±0.6 kcal/mol)

{"isomer": "CSC(=C=O)Cc1ccc(C)cc1", "enthalpy_above_the_lowest_of_these_kcal_per_mol": 7.3}
{"isomer": "C=CCS/C=C\\Oc1ccccc1", "enthalpy_above_the_lowest_of_these_kcal_per_mol": 28.4}
{"isomer": "CC(=O)C/C=C/c1cccc(S)c1", "enthalpy_above_the_lowest_of_these_kcal_per_mol": 0.0}
{"isomer": "CC(=O)C/C=C/C=C/c1cccs1", "enthalpy_above_the_lowest_of_these_kcal_per_mol": 12.9}
{"isomer": "CSCC(=C=O)Cc1ccccc1", "enthalpy_above_the_lowest_of_these_kcal_per_mol": 10.6}

C11H20OSi (±0.2 kcal/mol)

{"isomer": "CC(=O)[C@@H]1CCC=C[C@H]1[Si](C)(C)C", "enthalpy_above_the_lowest_of_these_kcal_per_mol": 0.0}
{"isomer": "CC(=O)[C@@H]1CCC=C[C@@H]1[Si](C)(C)C", "enthalpy_above_the_lowest_of_these_kcal_per_mol": 1.0}

C10H16N2Si (±0.6 kcal/mol)

{"isomer": "C[Si](C)(C)CC(=N)c1ccncc1", "enthalpy_above_the_lowest_of_these_kcal_per_mol": 5.0}
{"isomer": "C=C(C)c1nccc([Si](C)(C)C)n1", "enthalpy_above_the_lowest_of_these_kcal_per_mol": 9.7}
{"isomer": "C[Si](C)(C)[C@@H]1CCc2nccnc21", "enthalpy_above_the_lowest_of_these_kcal_per_mol": 0.0}